Calculated geometry and vibrations of FC(F)(F)C[C@H]1C[C@@H]2OCC[C@H]2N1CNCCOc1cncs1, C14H20F3N3O2S (isolated molecules, Å, at the energy minimum):

43
C14H20F3N3O2S
F 0.786 -4.475 2.934
C -2.792 2.764 -2.124
H 2.943 2.792 0.453
C 1.375 -1.915 1.609
H 2.736 -0.728 -0.404
C 1.581 -4.433 1.854
F 1.447 -5.605 1.222
H 3.567 -2.146 1.411
F 2.842 -4.371 2.304
N -3.340 4.531 -3.510
O -2.070 1.756 -1.593
S -4.239 3.384 -1.389
C -4.301 4.574 -2.637
C 2.826 1.860 -0.096
H -5.107 5.290 -2.667
H 0.654 2.212 0.059
H -1.324 0.992 0.567
C 1.338 1.396 -0.165
C 2.739 -0.279 0.599
C -2.770 0.504 -1.491
H 1.095 1.001 -1.151
O 3.578 0.849 0.616
N 0.565 -0.928 0.830
C 1.368 0.277 0.860
H -2.351 -1.421 -0.705
H -2.998 0.143 -2.496
H -0.931 -0.567 -1.313
H 0.993 -1.973 2.635
H -1.211 -1.770 1.489
C -0.773 -0.774 1.391
H -3.698 0.654 -0.935
C 1.229 -3.283 0.952
H 1.376 0.723 1.870
C -2.478 3.499 -3.225
H 0.195 -3.437 0.644
H -1.619 3.318 -3.850
C 2.839 -1.371 1.635
H 1.854 -3.347 0.062
H 3.246 1.984 -1.094
C -1.864 -0.444 -0.754
H -0.719 -0.333 2.397
N -1.659 0.038 0.601
H 3.075 -0.943 2.608

Vibrational wavenumbers, cm⁻¹: 6, 12, 15, 30, 33, 42, 68, 74, 102, 103, 126, 152, 172, 197, 223, 252, 279, 291, 315, 326, 364, 380, 383, 399, 472, 492, 526, 532, 541, 556, 564, 605, 608, 632, 648, 680, 704, 723, 750, 780, 797, 830, 854, 860, 865, 874, 876, 880, 913, 925, 939, 975, 983, 1011, 1022, 1037, 1067, 1071, 1104, 1122, 1130, 1134, 1153, 1163, 1168, 1186, 1194, 1201, 1209, 1215, 1227, 1234, 1251, 1255, 1260, 1273, 1284, 1287, 1301, 1302, 1312, 1344, 1345, 1348, 1369, 1374, 1382, 1392, 1405, 1419, 1425, 1430, 1450, 1465, 1476, 1496, 1497, 1506, 1511, 1512, 1519, 1529, 1582, 2913, 2959, 2970, 2996, 3012, 3032, 3051, 3057, 3068, 3070, 3073, 3080, 3091, 3106, 3126, 3128, 3142, 3229, 3237, 3540
Zero-point energy: 218.1 kcal/mol
Entropy at 298.15 K (vibrations below 60 cm^-1 counted as 60): 651.0 J/(mol K)
Rotational constants (GHz): 0.461, 0.090, 0.079